Vibrations (calculated, isolated molecules, harmonic)

**O=CCCc1cccc(C2CC2)c1, C12H14O**

Harmonic vibrations (cm^-1): 26, 46, 73, 112, 157, 164, 175, 217, 291, 336, 349, 411, 468, 520, 560, 611, 673, 698, 715, 746, 794, 805, 831, 857, 873, 900, 918, 943, 947, 964, 989, 1015, 1034, 1051, 1066, 1074, 1081, 1120, 1135, 1184, 1193, 1203, 1207, 1227, 1247, 1270, 1329, 1350, 1369, 1383, 1405, 1421, 1452, 1476, 1482, 1489, 1522, 1529, 1636, 1657, 1780, 2926, 3018, 3056, 3066, 3108, 3144, 3147, 3166, 3173, 3174, 3183, 3196, 3230, 3243
Zero-point energy: 143.5 kcal/mol
Entropy at 298.15 K (vibrations below 60 cm^-1 counted as 60): 458.4 J/(mol K)
Rotational constants (GHz): 1.339, 0.490, 0.389

**O=CCCc1cccc(CO)c1, C10H12O2**

Harmonic vibrations (cm^-1): 7, 29, 74, 112, 140, 178, 191, 270, 301, 327, 341, 404, 458, 508, 560, 640, 674, 714, 717, 760, 821, 868, 911, 928, 931, 956, 979, 995, 1018, 1031, 1059, 1081, 1115, 1181, 1190, 1199, 1206, 1248, 1278, 1331, 1346, 1367, 1370, 1387, 1421, 1423, 1452, 1482, 1489, 1516, 1528, 1638, 1657, 1780, 2928, 3020, 3029, 3056, 3066, 3105, 3109, 3164, 3177, 3180, 3198, 3830
Zero-point energy: 125.0 kcal/mol
Entropy at 298.15 K (vibrations below 60 cm^-1 counted as 60): 450.1 J/(mol K)
Rotational constants (GHz): 1.332, 0.648, 0.482

**O=CCCc1cccc(F)c1, C9H9FO**

Harmonic vibrations (cm^-1): 25, 86, 107, 170, 189, 243, 317, 327, 444, 461, 513, 529, 602, 672, 695, 711, 768, 802, 861, 893, 917, 928, 976, 995, 1019, 1030, 1076, 1104, 1166, 1179, 1203, 1244, 1288, 1314, 1339, 1370, 1386, 1420, 1454, 1486, 1490, 1528, 1640, 1663, 1781, 2933, 3022, 3060, 3069, 3115, 3191, 3193, 3211, 3220
Zero-point energy: 99.2 kcal/mol
Entropy at 298.15 K (vibrations below 60 cm^-1 counted as 60): 410.0 J/(mol K)
Rotational constants (GHz): 2.274, 0.649, 0.556